Bond dissociation enthalpies (calculated, isolated molecules, 298.15 K, some bonds left out, ±1.9 kJ/mol)

ONC1CCSCO1

bond	radicals formed	bond dissociation enthalpy (kJ/mol)
C-H	ONC1[CH]CSCO1 + [H] (hydrogen atom)	421.0
C-H	ONC1C[CH]SCO1 + [H] (hydrogen atom)	392.5
C-H	ON[C]1CCSCO1 + [H] (hydrogen atom)	391.8
C-H	ONC1CCS[CH]O1 + [H] (hydrogen atom)	388.4
N-H	O[N]C1CCSCO1 + [H] (hydrogen atom)	356.7
O-H	[O]NC1CCSCO1 + [H] (hydrogen atom)	325.5
N-O	[OH] (hydroxyl radical) + [NH]C1CCSCO1	264.9

ONC1CNCN1

bond	radicals formed	bond dissociation enthalpy (kJ/mol)
N-H	ONC1CNC[N]1 + [H] (hydrogen atom)	400.0
C-H	ONC1[CH]NCN1 + [H] (hydrogen atom)	395.7
N-H	ONC1C[N]CN1 + [H] (hydrogen atom)	389.1
C-H	ONC1CN[CH]N1 + [H] (hydrogen atom)	386.0
N-H	O[N]C1CNCN1 + [H] (hydrogen atom)	335.6
O-H	[O]NC1CNCN1 + [H] (hydrogen atom)	315.6
C-N	[NH]O + [CH]1CNCN1	285.0
N-O	[OH] (hydroxyl radical) + [NH]C1CNCN1	269.4

ONC1CNCOC1

bond	radicals formed	bond dissociation enthalpy (kJ/mol)
N-H	ONC1C[N]COC1 + [H] (hydrogen atom)	395.4
C-H	ONC1[CH]OCNC1 + [H] (hydrogen atom)	393.2
C-H	ON[C]1CNCOC1 + [H] (hydrogen atom)	384.4
C-H	ONC1[CH]NCOC1 + [H] (hydrogen atom)	383.6
C-H	ONC1CN[CH]OC1 + [H] (hydrogen atom)	377.5
N-H	O[N]C1CNCOC1 + [H] (hydrogen atom)	327.3
O-H	[O]NC1CNCOC1 + [H] (hydrogen atom)	294.8
C-N	[NH]O + [CH]1CNCOC1	285.5
N-O	[OH] (hydroxyl radical) + [NH]C1CNCOC1	248.6

ONC1COC1

bond	radicals formed	bond dissociation enthalpy (kJ/mol)
C-H	ON[C]1COC1 + [H] (hydrogen atom)	408.8
C-H	ONC1[CH]OC1 + [H] (hydrogen atom)	400.1
N-H	O[N]C1COC1 + [H] (hydrogen atom)	340.0
O-H	[O]NC1COC1 + [H] (hydrogen atom)	315.1
C-N	[NH]O + [CH]1COC1	304.5
N-O	[OH] (hydroxyl radical) + [NH]C1COC1	264.1

ONC1CSC(F)C1

bond	radicals formed	bond dissociation enthalpy (kJ/mol)
C-F	ONC1C[CH]SC1 + [F] (fluorine atom)	444.5
C-H	ONC1[CH]C(F)SC1 + [H] (hydrogen atom)	430.3
C-H	ONC1CS[C](F)C1 + [H] (hydrogen atom)	409.3
C-H	ON[C]1CSC(F)C1 + [H] (hydrogen atom)	400.5
C-H	ONC1[CH]SC(F)C1 + [H] (hydrogen atom)	388.1
N-H	O[N]C1CSC(F)C1 + [H] (hydrogen atom)	344.9
O-H	[O]NC1CSC(F)C1 + [H] (hydrogen atom)	317.2
C-N	[NH]O + FC1C[CH]CS1	294.5
N-O	[OH] (hydroxyl radical) + [NH]C1CSC(F)C1	270.5

ONC1OCCCS1

bond	radicals formed	bond dissociation enthalpy (kJ/mol)
C-H	ONC1OC[CH]CS1 + [H] (hydrogen atom)	418.9
C-H	ONC1O[CH]CCS1 + [H] (hydrogen atom)	407.7
C-H	ONC1OCC[CH]S1 + [H] (hydrogen atom)	389.2
C-H	ON[C]1OCCCS1 + [H] (hydrogen atom)	384.1
N-H	O[N]C1OCCCS1 + [H] (hydrogen atom)	355.1
O-H	[O]NC1OCCCS1 + [H] (hydrogen atom)	326.1
C-N	[NH]O + [CH]1OCCCS1	276.9
N-O	[OH] (hydroxyl radical) + [NH]C1OCCCS1	261.9

ONC1SCCCC1Oc1cc[nH]c1

bond	radicals formed	bond dissociation enthalpy (kJ/mol)
C-H	ONC1SCCCC1Oc1[c]c[nH]c1 + [H] (hydrogen atom)	503.2
C-H	ONC1SCCCC1Oc1c[c][nH]c1 + [H] (hydrogen atom)	500.9
C-H	ONC1SCCCC1Oc1[c][nH]cc1 + [H] (hydrogen atom)	491.5
C-O	[O]C1CCCSC1NO + [c]1cc[nH]c1	437.7
C-H	ONC1SCC[CH]C1Oc1cc[nH]c1 + [H] (hydrogen atom)	419.0
C-H	ONC1SC[CH]CC1Oc1cc[nH]c1 + [H] (hydrogen atom)	410.8
C-H	ONC1SCCC[C]1Oc1cc[nH]c1 + [H] (hydrogen atom)	399.3
C-H	ONC1S[CH]CCC1Oc1cc[nH]c1 + [H] (hydrogen atom)	397.7
C-H	ON[C]1SCCCC1Oc1cc[nH]c1 + [H] (hydrogen atom)	384.5
N-H	ONC1SCCCC1OC1=C[N]C=C1 + [H] (hydrogen atom)	370.0
N-H	O[N]C1SCCCC1Oc1cc[nH]c1 + [H] (hydrogen atom)	347.7
O-H	[O]NC1SCCCC1Oc1cc[nH]c1 + [H] (hydrogen atom)	324.8
C-N	[NH]O + [CH]1SCCCC1Oc1cc[nH]c1	275.6
N-O	[OH] (hydroxyl radical) + [NH]C1SCCCC1Oc1cc[nH]c1	265.2
C-O	ONC1[CH]CCCS1 + [O]c1cc[nH]c1	254.6